Computed reaction enthalpies from bond strengths (isolated molecules, 298.15 K, bond dissociation enthalpies in kJ/mol, ±3 kJ/mol)

COc1cc(OC(C)=O)nc(-c2ccccc2)c1 + chlorine, ClCl → COc1cc(OC(=O)CCl)nc(-c2ccccc2)c1 + hydrogen chloride, Cl: ΔH -96.0 kJ/mol
  broken: C-H in COc1cc(OC(C)=O)nc(-c2ccccc2)c1 412.8, Cl-Cl in chlorine, ClCl 242.0
  formed: C-Cl in COc1cc(OC(=O)CCl)nc(-c2ccccc2)c1 319.7, H-Cl in hydrogen chloride, Cl 431.1